Distorted molecules, calculated positions (Å) and forces (eV/Å, ±0.009). Atoms in the order of the SMILES, hydrogens last

CC(=O)CC[C@@H](C(=O)O)C1CC1

Energy above the relaxed shape: 4.771 eV

atom	x (Å)	y (Å)	z (Å)	Fx (eV/Å)	Fy (eV/Å)	Fz (eV/Å)
C1	1.747	3.215	-0.713	-1.214	1.791	-5.958
C2	0.583	2.371	-0.536	11.836	0.787	12.025
O3	-0.272	2.046	-1.106	-11.712	-3.101	-9.125
C4	0.858	1.577	0.945	-2.806	-1.582	-4.261
C5	-0.283	0.561	1.117	-1.393	-1.897	0.418
C6	-0.226	-0.783	0.225	7.421	7.063	-2.489
C7	1.184	-1.478	0.463	-2.387	1.468	0.321
O8	1.817	-1.570	1.502	-0.384	-0.181	-1.780
O9	1.466	-2.022	-0.739	4.488	-1.765	2.387
C10	-1.169	-1.719	0.356	-5.324	0.796	-5.403
C11	-1.715	-2.478	-0.731	0.333	-3.331	-4.519
C12	-2.517	-1.337	-0.348	1.869	0.315	-0.208
H13	1.913	3.910	0.003	0.163	1.933	2.479
H14	2.620	2.663	-0.842	1.306	-1.313	-0.001
H15	1.614	3.779	-1.723	0.367	-0.585	1.521
H16	1.804	1.097	0.921	0.919	-0.139	0.304
H17	0.682	2.231	1.692	0.325	2.420	2.547
H18	-0.152	0.141	2.119	-0.199	0.188	0.265
H19	-1.370	0.995	1.114	2.103	-0.561	-0.371
H20	-0.136	-0.396	-0.905	-0.339	-0.957	2.282
H21	2.375	-2.463	-0.417	-2.322	0.721	-1.781
H22	-1.271	-2.104	1.192	-1.090	-3.491	7.903
H23	-2.152	-3.538	-0.649	0.854	1.793	0.375
H24	-1.206	-2.375	-1.738	-0.399	-0.217	1.326
H25	-2.645	-0.493	-0.977	0.749	0.720	-0.423
H26	-3.384	-1.565	0.084	-3.163	-0.873	2.169

Nc1ccc(Cl)o1

Energy above the relaxed shape: 0.177 eV

atom	x (Å)	y (Å)	z (Å)	Fx (eV/Å)	Fy (eV/Å)	Fz (eV/Å)
N1	-0.380	-1.841	-0.871	4.223	0.401	1.836
C2	-0.150	-0.598	-0.308	0.080	0.003	0.007
C3	-0.746	0.616	-0.416	0.025	-0.029	0.006
C4	0.069	1.524	0.348	0.002	-0.040	0.004
C5	1.073	0.779	0.853	-0.024	-0.012	-0.017
Cl6	2.381	1.147	1.864	0.013	0.004	0.007
O7	0.967	-0.526	0.462	0.015	0.032	0.015
H8	-0.177	-2.598	-0.236	0.087	0.025	0.001
H9	-1.238	-1.918	-1.210	-4.402	-0.410	-1.849
H10	-1.642	0.844	-0.963	-0.018	0.007	-0.014
H11	-0.081	2.576	0.505	-0.001	0.020	0.004